Calculated electron affinities of radicals (isolated molecules, 298.15 K, ±0.02 eV)

radical	anion	electron affinity (eV)
NC(=O)[CH]S(=O)(=O)NCCO	NC(=O)[CH-]S(=O)(=O)NCCO	3.126
NC(=O)CS(=O)(=O)[N]CCO	NC(=O)CS(=O)(=O)[N-]CCO	3.688
[NH]C(=O)CS(=O)(=O)NCCO	[NH-]C(=O)CS(=O)(=O)NCCO	3.845